**Calculated geometry (gas phase, Å, at the energy minimum)**

**CN1CO[C@H](O[C@]2(/N=N/c3nccs3)NCOc3cncnc32)C1, C13H15N7O3S**

39
C13H15N7O3S
C -1.44 3.89 0.44
H 1.68 -2.82 -4.64
H -0.68 -3.03 -3.41
H 1.76 -1.06 -4.36
C -2.96 1.71 0.52
H -4.59 3.12 0.49
C 1.37 -1.23 -1.69
C -3.10 -0.61 0.31
N 0.05 0.34 1.74
S 1.68 0.73 4.06
C -0.91 0.27 0.62
C -0.28 -2.14 -2.94
N 3.40 0.02 2.28
H 2.99 -2.15 -3.67
C -3.52 2.99 0.49
H -3.80 -1.38 0.61
H 1.43 -0.22 -2.13
H 3.64 0.74 5.53
H -2.89 -0.68 -0.76
H -0.52 -1.25 -3.54
H -2.00 -0.72 2.02
H -0.82 4.78 0.40
N -1.87 -0.74 1.02
H 0.21 -1.83 0.09
O -3.78 0.64 0.56
C 4.07 0.17 3.46
H 5.14 -0.01 3.48
N 1.23 0.19 1.39
C 2.14 0.28 2.46
C 3.31 0.55 4.52
H 2.27 -1.42 -1.11
C 0.10 -1.30 -0.85
C -1.58 1.63 0.53
N 1.15 -2.25 -2.70
O -0.36 0.02 -0.62
C 1.93 -2.05 -3.90
O -0.83 -2.01 -1.64
N -0.81 2.72 0.49
N -2.76 4.08 0.44

Rotational constants (GHz): 0.227, 0.198, 0.125

**CN1CO[C@H](O[C@@]2(/N=N/c3nccs3)NCOc3cncnc32)C1, C13H15N7O3S**

39
C13H15N7O3S
N -0.24 2.00 -1.50
H 1.36 -1.51 3.66
C 1.05 2.52 -1.75
H 0.74 -0.71 5.11
H 0.99 3.43 -2.35
C 0.44 0.21 1.53
O 0.05 1.22 0.61
C -3.33 -0.49 -1.80
H 1.54 2.72 -0.80
N -4.11 -0.44 -2.84
C 2.37 0.73 2.59
C -0.19 0.80 -0.71
N 1.42 0.63 3.67
H 3.48 -0.24 -3.37
N -2.10 0.20 -1.78
N 0.81 -1.45 -0.96
H 3.33 0.29 2.85
H -0.09 1.84 2.83
C 0.86 -0.15 -1.26
H -0.65 0.27 3.45
H -0.78 1.82 -2.35
N 2.68 -1.86 -2.36
H 2.47 -0.76 4.82
C 2.72 -0.57 -2.68
C 1.50 -0.67 4.34
C -5.22 -1.20 -2.61
H -0.07 -0.72 1.29
C 1.82 0.35 -2.14
H 2.49 1.78 2.30
H -5.98 -1.27 -3.37
H 1.68 -3.28 -1.25
H -6.05 -2.46 -1.00
N -1.49 0.08 -0.71
C 1.72 -2.24 -1.51
O 1.91 1.64 -2.52
O 1.82 -0.01 1.49
S -3.88 -1.45 -0.47
C 0.16 0.78 2.94
C -5.27 -1.82 -1.39

Rotational constants (GHz): 0.295, 0.166, 0.133

**CN1CO[C@H]2[C@H](CC[C@H]3NCC[C@@H]23)C1, C11H20N2O**

34
C11H20N2O
C 1.37 -1.52 -1.06
H 0.05 -0.06 -2.96
H -0.77 -1.33 -1.06
H -3.69 1.70 1.51
N 1.50 -1.58 -2.52
C -2.85 1.46 2.16
H 0.92 -2.31 -2.91
N -1.82 0.79 1.40
H 1.44 -0.14 -4.06
C 0.37 -0.29 1.41
H 2.69 -0.03 -0.18
H -2.49 2.39 2.63
C -0.69 0.43 2.25
H -3.20 0.80 2.96
C 1.12 -0.25 -3.03
C -0.01 -1.91 -0.54
H 0.48 -2.44 1.48
C -1.36 1.63 0.32
H 1.27 -0.38 2.02
H -0.89 2.55 0.72
C 0.73 0.61 0.23
H -0.25 1.34 2.70
O -0.44 0.97 -0.50
H 1.18 1.54 0.61
C 1.73 -0.05 -0.71
H -2.21 1.91 -0.30
H -0.18 -2.97 -0.76
H -1.04 -0.21 3.05
C -0.11 -1.68 0.96
H 2.11 -2.20 -0.62
H 2.91 0.72 -2.36
H -1.15 -1.82 1.27
H 1.45 1.67 -2.04
C 1.86 0.66 -2.07

Rotational constants (GHz): 1.471, 0.505, 0.449

**CN1COC[C@]23CCC[C@H]2CS[C@@]13[Si](C)(C)C, C13H25NOSSi**

42
C13H25NOSSi
C 1.93 0.01 2.84
H 2.52 -1.38 0.40
C -2.22 0.68 -2.54
C -1.11 0.29 2.14
C 1.45 0.59 -1.99
N 0.50 1.44 -1.31
H 2.05 1.20 -2.66
H -2.08 -0.16 2.32
H -3.63 -1.56 -0.85
H 1.17 1.76 1.79
H 2.61 1.08 1.05
H -2.62 -1.81 0.56
H -0.13 -1.93 -2.82
H 1.19 -1.72 -0.72
C 1.68 0.83 1.56
Si -1.51 -0.46 -1.25
H -1.80 -2.45 -2.62
H 1.84 0.63 3.72
H -2.56 1.61 -2.09
C -2.92 -1.07 -0.18
C 1.09 2.71 -0.90
C 1.73 -0.92 -0.20
H 1.36 -2.09 2.63
H 0.37 -1.23 3.79
H -1.49 0.93 -3.31
C 0.80 -0.07 0.66
C -0.18 0.62 -0.30
H -3.45 -0.26 0.33
H 0.90 -0.16 -2.56
H 1.36 3.25 -1.80
C -0.93 -2.04 -2.09
H 0.34 3.30 -0.37
S -1.27 1.58 0.84
C -0.07 -0.77 1.70
H -0.62 -2.80 -1.37
H -0.78 0.80 3.04
C 0.89 -1.13 2.84
H 1.97 2.62 -0.27
H -3.08 0.21 -3.02
O 2.38 -0.07 -1.14
H -0.58 -1.65 1.30
H 2.94 -0.40 2.86

Rotational constants (GHz): 0.538, 0.409, 0.354